Conformers, calculated (isolated molecules, atoms numbered as in the SMILES, hydrogens last, machine-learned potential, ±0.1 kcal/mol)

C[C@@H](CCc1ccccc1)CCC1CC1

conformer: shape, ΔE (kcal/mol)
- 1: C1-C2-C3-C4 -175°; C2-C3-C4-C5 55°; C3-C4-C5-C6 -112°; C1-C2-C11-C12 60°; C2-C11-C12-C13 170°, 0.00
- 2: C1-C2-C3-C4 -180°; C2-C3-C4-C5 58°; C3-C4-C5-C6 64°; C1-C2-C11-C12 -68°; C2-C11-C12-C13 -178°, 0.43
- 3: C1-C2-C3-C4 -64°; C2-C3-C4-C5 -175°; C3-C4-C5-C6 93°; C1-C2-C11-C12 173°; C2-C11-C12-C13 -60°, 0.55
- 4: C1-C2-C3-C4 -60°; C2-C3-C4-C5 -177°; C3-C4-C5-C6 89°; C1-C2-C11-C12 173°; C2-C11-C12-C13 -174°, 0.66
- 5: C1-C2-C3-C4 63°; C2-C3-C4-C5 -180°; C3-C4-C5-C6 -90°; C1-C2-C11-C12 65°; C2-C11-C12-C13 176°, 1.12

C=C(CC)c1cc2c(C=O)cnc(Br)c2nn1

- 1: C1-C2-C3-C4 0°; C1-C2-C5-C6 -180°; C7-C8-C9-O10 0°, 0.00
- 2: C1-C2-C3-C4 106°; C1-C2-C5-C6 173°; C7-C8-C9-O10 0°, 0.22
- 3: C1-C2-C3-C4 115°; C1-C2-C5-C6 -30°; C7-C8-C9-O10 0°, 0.25
- 4: C1-C2-C3-C4 -3°; C1-C2-C5-C6 29°; C7-C8-C9-O10 -1°, 0.61

COC(=O)CC(=O)[C@@H](O)C=O

- 1: C1-O2-C3-O4 0°; O2-C3-C5-C6 166°; C3-C5-C6-O7 116°; C5-C6-C8-O9 -14°; C6-C8-O9-H18 131°; hydrogen bond O9-H···O11 2.02 Å, 0.00
- 2: C1-O2-C3-O4 -3°; O2-C3-C5-C6 -20°; C3-C5-C6-O7 119°; C5-C6-C8-O9 -9°; C6-C8-O9-H18 130°; hydrogen bond O9-H···O11 2.04 Å, 0.30
- 3: C1-O2-C3-O4 -1°; O2-C3-C5-C6 -159°; C3-C5-C6-O7 -120°; C5-C6-C8-O9 5°; C6-C8-O9-H18 125°; hydrogen bond O9-H···O11 2.02 Å, 1.42
- 4: C1-O2-C3-O4 -3°; O2-C3-C5-C6 -85°; C3-C5-C6-O7 1°; C5-C6-C8-O9 -10°; C6-C8-O9-H18 126°; hydrogen bond O9-H···O11 2.03 Å, 2.15
- 5: C1-O2-C3-O4 3°; O2-C3-C5-C6 88°; C3-C5-C6-O7 -3°; C5-C6-C8-O9 174°; C6-C8-O9-H18 3°; hydrogen bond O9-H···O7 1.99 Å, 2.92

CC#CCC(=N)CC#N

- 1: C3-C4-C5-N6 126°; C4-C5-C7-C8 -53°, 0.00
- 2: C3-C4-C5-N6 -127°; C4-C5-C7-C8 53°, 0.01
- 3: C3-C4-C5-N6 128°; C4-C5-C7-C8 -55°, 0.78
- 4: C3-C4-C5-N6 -127°; C4-C5-C7-C8 54°, 0.79
- 5: C3-C4-C5-N6 135°; C4-C5-C7-C8 87°, 1.74

CO/C=C/[C@@H](O)CO

- 1: C1-O2-C3-C4 0°; C3-C4-C5-O6 120°; C4-C5-O6-H15 -56°; C4-C5-C7-O8 -178°; C5-C7-O8-H18 49°; hydrogen bond O8-H···O6 2.23 Å, 0.00
- 2: C1-O2-C3-C4 1°; C3-C4-C5-O6 124°; C4-C5-O6-H15 165°; C4-C5-C7-O8 -175°; C5-C7-O8-H18 166°; hydrogen bond O6-H···O8 2.18 Å, 1.22
- 3: C1-O2-C3-C4 2°; C3-C4-C5-O6 -14°; C4-C5-O6-H15 -70°; C4-C5-C7-O8 175°; C5-C7-O8-H18 53°, 1.26
- 4: C1-O2-C3-C4 1°; C3-C4-C5-O6 -5°; C4-C5-O6-H15 163°; C4-C5-C7-O8 -177°; C5-C7-O8-H18 -75°; hydrogen bond O6-H···O8 2.24 Å, 1.78
- 5: C1-O2-C3-C4 0°; C3-C4-C5-O6 14°; C4-C5-O6-H15 52°; C4-C5-C7-O8 178°; C5-C7-O8-H18 44°; hydrogen bond O8-H···O6 2.29 Å, 2.00

CO/C=C\[C@@H](O)CO

- 1: C1-O2-C3-C4 -176°; C3-C4-C5-O6 -123°; C4-C5-O6-H15 82°; C4-C5-C7-O8 -68°; C5-C7-O8-H18 80°; hydrogen bond O6-H···O8 2.28 Å, 0.00
- 2: C1-O2-C3-C4 -178°; C3-C4-C5-O6 52°; C4-C5-O6-H15 -49°; C4-C5-C7-O8 -61°; C5-C7-O8-H18 -49°, 0.19
- 3: C1-O2-C3-C4 172°; C3-C4-C5-O6 103°; C4-C5-O6-H15 -44°; C4-C5-C7-O8 -61°; C5-C7-O8-H18 -52°, 0.44
- 4: C1-O2-C3-C4 -163°; C3-C4-C5-O6 153°; C4-C5-O6-H15 162°; C4-C5-C7-O8 -174°; C5-C7-O8-H18 -75°; hydrogen bond O6-H···O8 2.25 Å, 0.90
- 5: C1-O2-C3-C4 -165°; C3-C4-C5-O6 163°; C4-C5-O6-H15 83°; C4-C5-C7-O8 -65°; C5-C7-O8-H18 70°; hydrogen bond O6-H···O8 2.29 Å, 1.41